Computed positions (Å), relaxed molecules. Atoms in the order of the SMILES, hydrogens last

# N#CC[C@@H]1CC[C@@H](CCl)C1=O

Bonds of each atom but hydrogen, with their lengths:
N1: C2 1.155
C2: N1 1.155, C3 1.464
C3: C2 1.464, C4 1.526, H12 1.090, H13 1.088
C4: C3 1.526, C5 1.527, C10 1.524, H14 1.096
C5: C4 1.527, C6 1.535, H15 1.092, H16 1.088
C6: C5 1.535, C7 1.528, H17 1.087, H18 1.091
C7: C6 1.528, C8 1.511, C10 1.524, H19 1.097
C8: C7 1.511, Cl9 1.790, H20 1.086, H21 1.087
Cl9: C8 1.790
C10: C4 1.524, C7 1.524, O11 1.205
O11: C10 1.205

Double bond: C10=O11
Triple bond: N1#C2

C7 [C@@H]: H19, C8, C10 clockwise seen from C6

atom  x (Å)   y (Å)   z (Å)
N1    -2.693  -2.437  0.340
C2    -1.769  -2.124  0.958
C3    -0.598  -1.667  1.709
C4    0.006   -0.413  1.084
C5    -0.921  0.776   0.839
C6    -0.205  1.576   -0.258
C7    0.341   0.502   -1.197
C8    1.534   0.848   -2.058
Cl9   2.930   1.367   -1.065
C10   0.608   -0.692  -0.288
O11   1.184   -1.702  -0.605
H12   0.144   -2.465  1.707
H13   -0.898  -1.483  2.739
H14   0.847   -0.092  1.709
H15   -1.885  0.419   0.471
H16   -1.101  1.363   1.737
H17   -0.865  2.277   -0.763
H18   0.624   2.139   0.173
H19   -0.458  0.172   -1.873
H20   1.316   1.664   -2.740
H21   1.863   -0.025  -2.615

# N#C[C@@](N)(CF)CCO

Bonds of each atom but hydrogen, with their lengths:
N1: C2 1.156
C2: N1 1.156, C3 1.474
C3: C2 1.474, N4 1.466, C5 1.533, C7 1.535
N4: C3 1.466, H10 1.012, H11 1.015
C5: C3 1.533, F6 1.382, H12 1.088, H13 1.089
F6: C5 1.382
C7: C3 1.535, C8 1.523, H14 1.093, H15 1.091
C8: C7 1.523, O9 1.413, H16 1.095, H17 1.088
O9: C8 1.413, H18 0.964

Triple bond: N1#C2

atom  x (Å)   y (Å)   z (Å)
N1    -0.630  2.808   -0.048
C2    -0.573  1.656   0.027
C3    -0.556  0.184   0.092
N4    -0.297  -0.212  1.480
C5    -1.931  -0.283  -0.399
F6    -1.987  -1.659  -0.279
C7    0.552   -0.363  -0.819
C8    1.955   0.089   -0.437
O9    2.431   -0.518  0.747
H10   -0.956  0.234   2.105
H11   -0.443  -1.214  1.553
H12   -2.723  0.144   0.213
H13   -2.084  -0.023  -1.445
H14   0.338   -0.044  -1.842
H15   0.501   -1.453  -0.794
H16   1.984   1.181   -0.357
H17   2.644   -0.199  -1.228
H18   1.775   -0.326  1.427

# NC(=S)N[C@@H]1CO1

Bonds of each atom but hydrogen, with their lengths:
N1: C2 1.356, H8 1.004, H9 1.006
C2: N1 1.356, S3 1.654, N4 1.363
S3: C2 1.654
N4: C2 1.363, C5 1.414, H10 1.005
C5: N4 1.414, C6 1.456, O7 1.429, H11 1.085
C6: C5 1.456, O7 1.431, H12 1.083, H13 1.081
O7: C5 1.429, C6 1.431

Double bond: C2=S3

atom  x (Å)   y (Å)   z (Å)
N1    -0.441  -0.494  1.842
C2    -1.258  0.167   0.985
S3    -2.795  0.646   1.366
N4    -0.699  0.423   -0.232
C5    0.696   0.357   -0.456
C6    1.190   -0.093  -1.750
O7    1.249   -0.952  -0.607
H8    -0.877  -0.796  2.694
H9    0.294   -1.071  1.469
H10   -1.280  0.942   -0.867
H11   1.307   1.003   0.165
H12   0.469   -0.391  -2.501
H13   2.147   0.261   -2.106

# C=C[C@@H]1C(=O)NC(=O)[C@@H]1[SiH3]

Bonds of each atom but hydrogen, with their lengths:
C1: C2 1.331, H11 1.082, H12 1.080
C2: C1 1.331, C3 1.495, H13 1.086
C3: C2 1.495, C4 1.530, C9 1.547, H14 1.093
C4: C3 1.530, O5 1.203, N6 1.383
O5: C4 1.203
N6: C4 1.383, C7 1.385, H15 1.007
C7: N6 1.385, O8 1.206, C9 1.512
O8: C7 1.206
C9: C3 1.547, C7 1.512, Si10 1.896, H16 1.091
Si10: C9 1.896, H17 1.473, H18 1.471, H19 1.477

Double bonds: C1=C2, C4=O5, C7=O8

atom  x (Å)   y (Å)   z (Å)
C1    0.124   0.657   -2.755
C2    -0.194  0.709   -1.464
C3    -0.308  -0.498  -0.589
C4    -1.699  -0.612  0.037
O5    -2.758  -0.423  -0.501
N6    -1.527  -1.003  1.352
C7    -0.207  -1.078  1.765
O8    0.152   -1.440  2.858
C9    0.652   -0.589  0.621
Si10  1.514   1.011   1.161
H11   0.315   -0.288  -3.247
H12   0.194   1.554   -3.352
H13   -0.399  1.669   -1.000
H14   -0.192  -1.388  -1.212
H15   -2.299  -1.204  1.966
H16   1.448   -1.317  0.460
H17   2.364   1.502   0.063
H18   2.331   0.713   2.347
H19   0.490   2.023   1.489

# C=C(/C=C\[N+](=O)[O-])C(F)(F)F

Bonds of each atom but hydrogen, with their lengths:
C1: C2 1.331, H12 1.079, H13 1.081
C2: C1 1.331, C3 1.469, C8 1.503
C3: C2 1.469, C4 1.330, H14 1.084
C4: C3 1.330, N5 1.460, H15 1.077
N5: C4 1.460, O6 1.225, O7 1.220
O6: N5 1.225
O7: N5 1.220
C8: C2 1.503, F9 1.330, F10 1.343, F11 1.337
F9: C8 1.330
F10: C8 1.343
F11: C8 1.337

Double bonds: C1=C2, C3=C4, N5=O6

C3=C4 Z: C2 and N5 on the same side

atom  x (Å)   y (Å)   z (Å)
C1    -1.484  0.140   0.626
C2    -0.248  -0.353  0.610
C3    0.523   -0.653  -0.604
C4    0.668   0.093   -1.696
N5    0.095   1.425   -1.863
O6    -0.369  1.655   -2.973
O7    0.126   2.209   -0.929
C8    0.443   -0.736  1.889
F9    -0.292  -0.484  2.968
F10   0.732   -2.048  1.897
F11   1.603   -0.085  2.025
H12   -2.005  0.304   1.556
H13   -1.996  0.383   -0.294
H14   1.023   -1.614  -0.626
H15   1.177   -0.236  -2.586

# O=CC[C@@H](CB(O)O)C(=O)O

Bonds of each atom but hydrogen, with their lengths:
O1: C2 1.207
C2: O1 1.207, C3 1.503, H12 1.107
C3: C2 1.503, C4 1.536, H13 1.089, H14 1.092
C4: C3 1.536, C5 1.526, C9 1.511, H15 1.092
C5: C4 1.526, B6 1.578, H16 1.094, H17 1.092
B6: C5 1.578, O7 1.363, O8 1.364
O7: B6 1.363, H18 0.959
O8: B6 1.364, H19 0.957
C9: C4 1.511, O10 1.204, O11 1.349
O10: C9 1.204
O11: C9 1.349, H20 0.965

Double bonds: O1=C2, C9=O10

C4 [C@@H]: H15, C5, C9 clockwise seen from C3

atom  x (Å)   y (Å)   z (Å)
O1    -1.715  2.905   -0.858
C2    -1.024  2.311   -0.067
C3    -1.455  1.078   0.677
C4    -0.448  -0.071  0.516
C5    -0.291  -0.531  -0.930
B6    0.673   -1.771  -1.078
O7    0.657   -2.708  -0.088
O8    1.467   -2.003  -2.163
C9    0.904   0.289   1.087
O10   1.952   0.193   0.503
O11   0.823   0.736   2.357
H12   0.001   2.667   0.151
H13   -2.432  0.772   0.307
H14   -1.544  1.340   1.733
H15   -0.802  -0.906  1.125
H16   -1.280  -0.809  -1.307
H17   0.048   0.302   -1.550
H18   1.268   -3.425  -0.269
H19   1.469   -1.283  -2.793
H20   1.728   0.913   2.643